## Computed reaction enthalpies from bond strengths (isolated molecules, 298.15 K, bond dissociation enthalpies in kJ/mol, ±2 kJ/mol)

O=Cc1ccc(Br)s1 + ClCl → Clc1ccc(Br)s1 + O=CCl; broken C-C in O=Cc1ccc(Br)s1 436.5, Cl-Cl in ClCl 242.0; formed C-Cl in Clc1ccc(Br)s1 407.5, C-Cl in O=CCl 347.1; ΔH 678.5 - 754.6 = -76.1 kJ/mol

ON=Cc1ccncn1 + Br → Brc1ccncn1 + C=NO; broken C-C in ON=Cc1ccncn1 448.3, Br-H in Br 364.7; formed C-Br in Brc1ccncn1 320.5, C-H in C=NO 440.4; ΔH 813.0 - 760.9 = 52.1 kJ/mol

O=CC(=O)CO + C → CC(=O)CO + C=O; broken C-C in O=CC(=O)CO 307.4, C-H in C 438.0; formed C-C in CC(=O)CO 365.9, C-H in C=O 368.5; ΔH 745.4 - 734.4 = 11.0 kJ/mol